**Bond dissociation enthalpies (computed, isolated molecules, 298.15 K, some bonds left out, ±0.5 kcal/mol)**

C=CC1CCN(Cl)C1

| bond | radicals formed | bond dissociation enthalpy (kcal/mol) |
| --- | --- | --- |
| C-H | [CH]=CC1CCN(Cl)C1 + [H] (hydrogen atom) | 111.4 |
| C-H | C=[C]C1CCN(Cl)C1 + [H] (hydrogen atom) | 108.3 |
| C-C | [CH]=C (vinyl radical) + ClN1C[CH]CC1 | 98.4 |
| C-H | C=CC1[CH]CN(Cl)C1 + [H] (hydrogen atom) | 98.1 |
| C-H | C=C[C]1CCN(Cl)C1 + [H] (hydrogen atom) | 82.5 |
| Cl-N | C=CC1CC[N]C1 + [Cl] (chlorine atom) | 55.2 |

C=CC1CCN(S(C)(=O)=O)C1

| bond | radicals formed | bond dissociation enthalpy (kcal/mol) |
| --- | --- | --- |
| C-H | [CH]=CC1CCN(S(C)(=O)=O)C1 + [H] (hydrogen atom) | 111.3 |
| C-H | C=[C]C1CCN(S(C)(=O)=O)C1 + [H] (hydrogen atom) | 108.6 |
| C-H | [CH2]S(=O)(=O)N1CCC(C=C)C1 + [H] (hydrogen atom) | 103.1 |
| C-H | C=CC1[CH]CN(S(C)(=O)=O)C1 + [H] (hydrogen atom) | 99.3 |
| C-C | [CH]=C (vinyl radical) + CS(=O)(=O)N1C[CH]CC1 | 98.9 |
| C-H | C=CC1[CH]N(S(C)(=O)=O)CC1 + [H] (hydrogen atom) | 93.0 |
| C-H | C=CC1C[CH]N(S(C)(=O)=O)C1 + [H] (hydrogen atom) | 92.6 |
| C-H | C=C[C]1CCN(S(C)(=O)=O)C1 + [H] (hydrogen atom) | 83.1 |
| C-S | C=CC1CCN([S](=O)=O)C1 + [CH3] (methyl radical) | 72.9 |
| N-S | C=CC1CC[N]C1 + C[S](=O)=O | 69.2 |